Calculated positions (Å) and forces (eV/Å, ±0.009), distorted molecules. Atoms in the order of the SMILES, hydrogens last

N#CCC(=O)CCC(=O)S:

Energy above the relaxed shape: 0.322 eV

atom,x (Å),y (Å),z (Å),Fx (eV/Å),Fy (eV/Å),Fz (eV/Å)
N1,3.031,-0.531,2.297,2.811,0.329,0.251
C2,1.908,-0.658,2.223,-3.909,-0.540,-0.409
C3,0.428,-0.835,2.014,1.813,1.409,-0.077
C4,0.109,-1.025,0.555,-1.186,-0.927,-0.651
O5,-0.764,-1.815,0.243,0.467,0.326,0.236
C6,0.806,-0.216,-0.503,-1.296,2.867,1.647
C7,-0.120,0.194,-1.607,-1.686,-0.620,-0.316
C8,-1.260,1.069,-1.104,0.778,0.795,2.321
O9,-1.332,1.381,0.094,-0.300,-0.588,-2.168
S10,-2.328,1.712,-2.363,0.403,-0.528,-0.291
H11,0.067,-1.652,2.590,-0.362,-0.547,0.400
H12,-0.045,0.114,2.309,-0.015,-0.348,0.035
H13,1.596,-0.744,-0.875,2.188,-1.492,-0.946
H14,1.205,0.719,-0.039,-0.072,-0.773,-0.230
H15,-0.614,-0.683,-2.050,0.225,0.067,0.038
H16,0.349,0.717,-2.420,0.509,0.230,-0.302
H17,-3.116,2.332,-1.514,-0.368,0.340,0.463

N#CC1CC1:

Energy above the relaxed shape: 0.158 eV

atom,x (Å),y (Å),z (Å),Fx (eV/Å),Fy (eV/Å),Fz (eV/Å)
N1,-1.689,-2.218,-0.054,-2.027,-3.399,-0.975
C2,-1.139,-1.275,0.215,2.463,4.021,1.194
C3,-0.388,-0.061,0.540,-0.995,-0.682,-1.142
C4,-0.001,0.867,-0.620,0.176,0.774,1.474
C5,1.012,0.061,0.120,1.785,-0.513,-0.653
H6,-0.651,0.406,1.448,-0.370,0.320,0.772
H7,-0.267,0.577,-1.601,-0.185,-0.282,-0.661
H8,-0.025,1.938,-0.404,-0.176,-0.451,-0.136
H9,1.713,0.535,0.812,-0.393,-0.045,-0.341
H10,1.460,-0.756,-0.458,-0.278,0.256,0.468

COCC(O)(O)CCc1ccccc1:

Energy above the relaxed shape: 6.998 eV

atom,x (Å),y (Å),z (Å),Fx (eV/Å),Fy (eV/Å),Fz (eV/Å)
C1,3.074,-3.530,-1.485,4.778,-10.327,1.800
O2,2.945,-2.365,-1.129,-2.701,10.620,1.727
C3,1.537,-1.906,-0.767,0.720,-5.144,-0.738
C4,1.551,-0.460,-0.489,-0.434,-3.225,3.542
O5,2.459,-0.183,0.578,2.415,-1.848,-1.140
O6,1.944,0.053,-1.648,-3.607,4.363,-1.365
C7,0.108,-0.185,0.147,4.774,10.159,-16.721
C8,0.119,1.408,0.310,-4.347,-1.748,-4.324
C9,-1.285,1.807,0.661,-2.450,-0.324,-1.297
C10,-2.410,1.995,-0.333,9.121,-1.641,-1.201
C11,-3.594,2.285,0.022,-7.507,3.024,0.705
C12,-3.865,2.371,1.394,-4.594,0.866,-1.726
C13,-2.871,2.069,2.252,-9.987,2.033,7.238
C14,-1.685,1.782,1.999,9.415,-1.805,-2.841
H15,4.178,-3.801,-1.689,-1.279,0.836,-0.303
H16,3.004,-4.250,-0.566,-0.495,0.438,-0.887
H17,2.535,-4.036,-2.206,-1.776,-0.153,-2.076
H18,0.862,-2.278,-1.650,1.090,1.188,1.552
H19,1.334,-2.577,0.098,-0.279,0.690,-0.277
H20,3.290,-0.771,0.332,-2.273,1.820,0.947
H21,2.778,-0.185,-1.927,2.632,-1.227,-0.365
H22,-0.229,-0.637,0.826,-4.141,-6.943,9.909
H23,-0.584,-0.303,-0.945,1.402,-0.058,3.408
H24,0.719,1.626,1.049,3.280,1.391,3.731
H25,0.401,1.943,-0.640,0.106,-0.942,0.912
H26,-2.116,1.931,-1.380,-0.033,0.086,0.121
H27,-4.435,2.685,-0.719,1.950,-1.380,1.437
H28,-5.045,2.648,1.651,3.582,-0.775,-0.079
H29,-3.310,2.117,3.339,1.427,-0.244,-1.687
H30,-0.880,1.536,2.711,-0.790,0.272,0.000

CC#CCC#CF:

Energy above the relaxed shape: 4.135 eV

atom,x (Å),y (Å),z (Å),Fx (eV/Å),Fy (eV/Å),Fz (eV/Å)
C1,0.852,-2.259,-0.940,10.793,10.280,-4.400
C2,0.561,-0.805,-0.615,0.631,-6.037,-1.387
C3,0.307,0.296,-0.317,-0.680,2.671,-0.555
C4,-0.135,1.658,-0.044,5.868,-2.025,-0.184
C5,-1.048,1.495,0.927,-12.022,1.037,13.146
C6,-1.976,1.503,1.987,10.086,-0.589,-11.663
F7,-2.742,1.764,2.908,-2.252,0.457,2.659
H8,1.843,-2.515,-0.466,-0.989,0.204,-0.465
H9,1.030,-2.460,-2.094,-0.038,1.128,1.973
H10,0.298,-2.921,-0.796,-9.460,-9.448,3.407
H11,0.844,2.043,0.347,-0.993,0.765,-0.144
H12,-0.406,2.141,-0.894,-0.945,1.557,-2.388

CC(=O)C[C@@H]1N[C@@H]1c1ccc(C#N)cc1:

Energy above the relaxed shape: 1.379 eV

atom,x (Å),y (Å),z (Å),Fx (eV/Å),Fy (eV/Å),Fz (eV/Å)
C1,-2.075,0.183,2.470,-0.012,-0.756,-0.297
C2,-1.031,-0.785,1.985,-1.616,-6.395,-2.525
O3,-1.375,-2.099,1.465,2.053,7.858,3.103
C4,0.406,-0.311,2.054,-0.423,-0.660,-0.211
C5,1.361,-1.281,1.430,0.103,-0.080,-0.068
N6,2.584,-0.705,0.855,-0.013,0.047,0.003
C7,1.577,-1.291,-0.038,-0.017,0.011,0.021
C8,0.834,-0.362,-0.931,0.017,-0.008,0.014
C9,1.290,0.931,-1.173,-0.012,0.020,-0.002
C10,0.573,1.786,-1.999,-0.005,0.009,-0.002
C11,-0.614,1.345,-2.587,0.009,0.014,0.000
C12,-1.361,2.225,-3.439,-0.031,0.047,-0.040
N13,-1.965,2.937,-4.126,0.032,-0.037,0.039
C14,-1.079,0.050,-2.347,0.017,-0.014,0.006
C15,-0.354,-0.795,-1.522,-0.045,-0.024,-0.028
H16,-1.826,0.545,3.467,0.066,-0.053,0.006
H17,-3.050,-0.294,2.477,-0.017,0.042,0.010
H18,-2.097,1.049,1.808,0.038,-0.014,-0.058
H19,0.659,-0.137,3.104,-0.060,-0.027,0.022
H20,0.480,0.661,1.564,-0.073,0.015,-0.045
H21,1.441,-2.242,1.922,-0.030,0.020,0.005
H22,3.362,-1.343,0.965,0.016,-0.009,0.012
H23,1.795,-2.260,-0.470,-0.014,-0.002,0.013
H24,2.206,1.258,-0.703,0.006,-0.001,-0.002
H25,0.924,2.789,-2.193,0.000,-0.009,0.000
H26,-2.001,-0.281,-2.804,0.005,-0.001,0.007
H27,-0.719,-1.793,-1.317,0.007,0.008,0.017

[SiH3]C1C=CC=CC=C1:

Energy above the relaxed shape: 1.959 eV

atom,x (Å),y (Å),z (Å),Fx (eV/Å),Fy (eV/Å),Fz (eV/Å)
Si1,1.132,1.534,-1.014,-3.448,0.446,0.968
C2,0.191,1.006,0.659,4.998,1.993,-1.178
C3,0.893,-0.160,1.207,1.025,0.796,2.650
C4,0.791,-1.404,0.811,1.283,-3.412,-0.712
C5,0.049,-1.884,-0.355,-2.087,2.757,0.811
C6,-1.150,-1.304,-0.798,5.241,-1.630,2.276
C7,-1.674,-0.215,-0.140,-7.565,0.823,-0.870
C8,-1.170,0.820,0.489,-4.084,1.942,1.787
H9,0.399,2.765,-1.441,0.317,-0.114,0.011
H10,2.449,1.823,-0.742,2.217,0.307,0.366
H11,0.872,0.551,-2.005,0.189,-0.776,-0.792
H12,0.420,1.887,1.258,-0.113,-0.082,0.263
H13,1.524,-0.015,2.111,-0.500,0.156,-0.648
H14,1.456,-2.212,1.325,-1.321,1.596,-0.870
H15,0.415,-2.736,-0.799,0.536,-1.932,-1.008
H16,-1.657,-1.884,-1.452,-1.830,-1.145,-2.239
H17,-2.983,-0.183,-0.263,3.858,-0.039,0.503
H18,-1.881,1.586,1.032,1.284,-1.686,-1.317

COC(CC(F)F)(OC)c1ccc(C#N)cc1:

Energy above the relaxed shape: 1.726 eV

atom,x (Å),y (Å),z (Å),Fx (eV/Å),Fy (eV/Å),Fz (eV/Å)
C1,3.051,0.071,0.497,4.092,2.513,1.360
O2,1.874,0.241,-0.103,-2.593,-0.654,-1.406
C3,0.767,-0.278,0.600,-0.568,3.034,-0.673
C4,0.580,0.510,1.867,-0.872,1.810,1.383
C5,0.327,2.060,1.737,0.888,-2.345,0.276
F6,-0.019,2.566,2.940,-0.330,-0.109,0.149
F7,1.474,2.655,1.400,0.717,0.636,-0.403
O8,0.920,-1.537,0.989,0.503,-2.413,1.034
C9,1.171,-2.480,-0.032,-5.478,-2.238,1.406
C10,-0.435,-0.047,-0.296,-0.296,-1.664,-0.060
C11,-0.364,0.568,-1.501,-0.980,3.141,-2.458
C12,-1.590,0.825,-2.278,3.590,-2.635,3.583
C13,-2.695,0.141,-1.895,-2.662,0.674,-0.104
C14,-3.895,0.339,-2.658,6.196,-0.870,4.035
N15,-4.775,0.423,-3.313,-6.483,0.739,-4.602
C16,-2.841,-0.570,-0.711,4.042,0.033,0.878
C17,-1.635,-0.681,0.046,-1.876,-0.971,1.493
H18,3.812,0.206,-0.281,0.000,-0.471,0.097
H19,3.261,-0.809,1.071,-0.412,-0.901,-0.020
H20,3.304,0.933,1.193,-0.468,-0.800,-0.434
H21,1.452,0.403,2.507,0.029,-0.109,0.097
H22,-0.295,0.146,2.414,0.192,-0.205,-0.080
H23,-0.412,2.280,1.006,-0.763,0.450,-0.482
H24,0.219,-2.567,-0.680,1.645,0.347,0.466
H25,1.226,-3.489,0.429,0.290,0.856,0.006
H26,1.993,-2.264,-0.542,3.374,0.923,-2.365
H27,0.544,1.124,-1.840,-0.780,-0.881,0.463
H28,-1.514,1.366,-3.127,-0.059,1.575,-2.473
H29,-3.717,-1.063,-0.407,-0.936,-0.382,0.133
H30,-1.654,-1.300,1.000,-0.004,0.914,-1.301

O=C[C@@H](S)/C=C/C(F)F:

Energy above the relaxed shape: 2.023 eV

atom,x (Å),y (Å),z (Å),Fx (eV/Å),Fy (eV/Å),Fz (eV/Å)
O1,0.776,-2.661,-0.257,1.011,-1.174,-0.819
C2,-0.382,-2.348,-0.384,1.621,-1.041,1.232
C3,-0.701,-1.070,0.199,-8.417,1.911,-5.631
S4,-1.936,-1.230,1.472,0.827,-0.202,0.749
C5,0.143,0.047,0.155,3.191,0.958,1.568
C6,0.123,1.237,-0.442,-0.507,-0.422,-0.125
C7,1.200,2.236,-0.231,0.132,0.028,0.055
F8,0.680,3.384,0.284,-0.015,-0.071,-0.031
F9,1.768,2.571,-1.421,-0.054,-0.026,0.026
H10,-1.145,-3.068,-0.723,-0.121,0.472,-0.111
H11,-1.642,-0.671,-0.784,2.034,-1.015,2.155
H12,-0.939,-1.717,2.222,-0.468,-0.193,0.830
H13,0.965,-0.224,0.807,0.822,0.814,0.101
H14,-0.678,1.536,-1.109,-0.050,-0.030,0.001
H15,1.987,1.889,0.436,-0.006,-0.010,-0.001